Interaction energies (computed, isolated molecules, molecules kept rigid in the shapes that they have in contact, zero with the same shapes far apart, ±0.004 eV)

**chloride ([Cl-]) and neopentane (CC(C)(C)C), Cl···H**

| distance (Å) | energy (eV) |
| --- | --- |
| 2.35 | -0.292 |
| 2.55 | -0.356 |
| 2.75 | -0.372 |
| 2.95 | -0.361 |
| 3.15 | -0.336 |
| 3.45 | -0.288 |
| 3.75 | -0.239 |
| 4.25 | -0.169 |
| 4.75 | -0.119 |
| 5.75 | -0.061 |
| 6.75 | -0.031 |
| 8.75 | -0.011 |

**methoxide (C[O-]) and tetrahydrofuran (C1CCOC1), O···C**

| distance (Å) | energy (eV) |
| --- | --- |
| 2.57 | -0.494 |
| 2.77 | -0.637 |
| 2.97 | -0.673 |
| 3.17 | -0.652 |
| 3.37 | -0.604 |
| 3.67 | -0.514 |
| 3.97 | -0.426 |
| 4.47 | -0.306 |
| 4.97 | -0.222 |
| 5.97 | -0.127 |
| 6.97 | -0.077 |
| 8.97 | -0.036 |

**O[C@@H]1C=COC1 and phenol (Oc1ccccc1), O···H**

| distance (Å) | energy (eV) |
| --- | --- |
| 1.54 | -0.137 |
| 1.74 | -0.358 |
| 1.94 | -0.407 |
| 2.14 | -0.381 |
| 2.34 | -0.328 |
| 2.64 | -0.244 |
| 2.94 | -0.174 |
| 3.44 | -0.098 |
| 3.94 | -0.056 |
| 4.94 | -0.019 |
| 5.94 | -0.008 |
| 7.94 | -0.002 |